# Conformers, calculated (isolated molecules, atoms numbered as in the SMILES, hydrogens last, from a machine-learned potential, ±0.4 kJ/mol)

## CP(C)[C@H]1CCCC[C@H](O[C@@H]2CCCN[C@H]2C#CNO)C1

| conformer | shape | relative energy (kJ/mol) |
| --- | --- | --- |
| 1 | C1-P2-C4-C5 167°; C8-C9-O10-C11 60°; C9-O10-C11-C12 -168°; C18-N19-O20-H48 118°; O10 on C11 axial; C17 on C16 axial | 0.0 |
| 2 | C1-P2-C4-C5 172°; C8-C9-O10-C11 103°; C9-O10-C11-C12 -158°; C18-N19-O20-H48 -118°; O10 on C11 axial; C17 on C16 axial | 0.4 |
| 3 | C1-P2-C4-C5 55°; C8-C9-O10-C11 83°; C9-O10-C11-C12 -151°; C18-N19-O20-H48 -118°; O10 on C11 axial; C17 on C16 axial | 6.4 |
| 4 | C1-P2-C4-C5 56°; C8-C9-O10-C11 72°; C9-O10-C11-C12 -157°; C18-N19-O20-H48 117°; O10 on C11 axial; C17 on C16 axial | 6.4 |
| 5 | C1-P2-C4-C5 53°; C8-C9-O10-C11 57°; C9-O10-C11-C12 -173°; C18-N19-O20-H48 117°; O10 on C11 axial; C17 on C16 axial | 7.4 |

## CP(C)CC(=S)OCc1ccc([N+](=O)[O-])cc1

| conformer | shape | relative energy (kJ/mol) |
| --- | --- | --- |
| 1 | C1-P2-C4-C5 66°; P2-C4-C5-S6 -86°; C4-C5-O7-C8 -176°; C5-O7-C8-C9 92°; O7-C8-C9-C10 74° | 0.0 |
| 2 | C1-P2-C4-C5 36°; P2-C4-C5-S6 86°; C4-C5-O7-C8 177°; C5-O7-C8-C9 -90°; O7-C8-C9-C10 107° | 0.0 |
| 3 | C1-P2-C4-C5 -172°; P2-C4-C5-S6 102°; C4-C5-O7-C8 172°; C5-O7-C8-C9 -75°; O7-C8-C9-C10 -38° | 0.5 |
| 4 | C1-P2-C4-C5 64°; P2-C4-C5-S6 -89°; C4-C5-O7-C8 -176°; C5-O7-C8-C9 179°; O7-C8-C9-C10 67° | 2.3 |
| 5 | C1-P2-C4-C5 180°; P2-C4-C5-S6 -100°; C4-C5-O7-C8 -174°; C5-O7-C8-C9 168°; O7-C8-C9-C10 140° | 4.1 |

## NC(=O)c1ccncc1-c1ccccc1

| conformer | shape | relative energy (kJ/mol) |
| --- | --- | --- |
| 1 | H16-N1-C2-O3 10°; N1-C2-C4-C5 -136°; C8-C9-C10-C11 -124° | 0.0 |
| 2 | H16-N1-C2-O3 -170°; N1-C2-C4-C5 51°; C8-C9-C10-C11 49° | 8.6 |

## CC(C)(C)Oc1cnn(C=O)n1

| conformer | shape | relative energy (kJ/mol) |
| --- | --- | --- |
| 1 | C1-C2-O5-C6 180°; C2-O5-C6-C7 -180°; N8-N9-C10-O11 -180° | 0.0 |
| 2 | C1-C2-O5-C6 -180°; C2-O5-C6-C7 180°; N8-N9-C10-O11 0° | 5.4 |
| 3 | C1-C2-O5-C6 59°; C2-O5-C6-C7 -101°; N8-N9-C10-O11 1° | 15.6 |

## C=C[C@H](C=O)S/C=C\c1ccc([N+](=O)[O-])cc1

| conformer | shape | relative energy (kJ/mol) |
| --- | --- | --- |
| 1 | C1-C2-C3-C4 -125°; C2-C3-C4-O5 136°; C2-C3-S6-C7 -180°; C3-S6-C7-C8 -168°; C7-C8-C9-C10 -24° | 0.0 |
| 2 | C1-C2-C3-C4 -129°; C2-C3-C4-O5 -19°; C2-C3-S6-C7 62°; C3-S6-C7-C8 -161°; C7-C8-C9-C10 156° | 0.8 |
| 3 | C1-C2-C3-C4 -128°; C2-C3-C4-O5 -19°; C2-C3-S6-C7 62°; C3-S6-C7-C8 -159°; C7-C8-C9-C10 -26° | 0.9 |
| 4 | C1-C2-C3-C4 -126°; C2-C3-C4-O5 -18°; C2-C3-S6-C7 67°; C3-S6-C7-C8 176°; C7-C8-C9-C10 -160° | 1.8 |
| 5 | C1-C2-C3-C4 5°; C2-C3-C4-O5 -25°; C2-C3-S6-C7 64°; C3-S6-C7-C8 169°; C7-C8-C9-C10 23° | 3.8 |

## N/C=N/CCC(=O)O

| conformer | shape | relative energy (kJ/mol) |
| --- | --- | --- |
| 1 | H9-N1-C2-N3 -12°; C2-N3-C4-C5 -129°; N3-C4-C5-C6 -62°; C4-C5-C6-O7 -143°; C5-C6-O8-H16 -3°; hydrogen bond O8-H···N3 1.80 Å | 0.0 |
| 2 | H9-N1-C2-N3 -154°; C2-N3-C4-C5 -115°; N3-C4-C5-C6 70°; C4-C5-C6-O7 19°; C5-C6-O8-H16 -178° | 0.0 |
| 3 | H9-N1-C2-N3 15°; C2-N3-C4-C5 -110°; N3-C4-C5-C6 72°; C4-C5-C6-O7 20°; C5-C6-O8-H16 -178° | 1.0 |
| 4 | H9-N1-C2-N3 15°; C2-N3-C4-C5 125°; N3-C4-C5-C6 177°; C4-C5-C6-O7 2°; C5-C6-O8-H16 -180° | 5.8 |